## Conformers of O/N=C/c1c(/N=N/[C@H]2CCCc3ccoc32)ccc2ccccc12 (computed, isolated molecules, atoms numbered as in the SMILES, hydrogens last, ±0.1 kcal/mol)

conformer,shape,energy above the lowest (kcal/mol)
1,H25-O1-N2-C3 178°; N2-C3-C4-C5 155°; C4-C5-N6-N7 -171°; N6-N7-C8-C9 128°,0.00
2,H25-O1-N2-C3 178°; N2-C3-C4-C5 154°; C4-C5-N6-N7 -165°; N6-N7-C8-C9 132°,0.03
3,H25-O1-N2-C3 -178°; N2-C3-C4-C5 -151°; C4-C5-N6-N7 158°; N6-N7-C8-C9 108°,0.26
4,H25-O1-N2-C3 179°; N2-C3-C4-C5 163°; C4-C5-N6-N7 178°; N6-N7-C8-C9 111°,0.50
5,H25-O1-N2-C3 179°; N2-C3-C4-C5 143°; C4-C5-N6-N7 -40°; N6-N7-C8-C9 136°,1.45